Conformers, computed (isolated molecules, atoms numbered as in the SMILES, hydrogens last, ±0.004 eV)

O=C(CF)c1nc(S(=O)(=O)NC2CCCC2)[nH]c1OCS

{"conformer": "1", "shape": "O1-C2-C3-F4 1°; O1-C2-C5-N6 -177°; N6-C7-S8-O9 174°; C7-S8-N11-C12 60°; S8-N11-C12-C13 157°", "energy_above_the_lowest_ev": 0.000}
{"conformer": "2", "shape": "O1-C2-C3-F4 1°; O1-C2-C5-N6 -179°; N6-C7-S8-O9 165°; C7-S8-N11-C12 60°; S8-N11-C12-C13 86°", "energy_above_the_lowest_ev": 0.029}
{"conformer": "3", "shape": "O1-C2-C3-F4 -1°; O1-C2-C5-N6 175°; N6-C7-S8-O9 50°; C7-S8-N11-C12 68°; S8-N11-C12-C13 87°", "energy_above_the_lowest_ev": 0.065}
{"conformer": "4", "shape": "O1-C2-C3-F4 -117°; O1-C2-C5-N6 -168°; N6-C7-S8-O9 53°; C7-S8-N11-C12 68°; S8-N11-C12-C13 -110°", "energy_above_the_lowest_ev": 0.074}
{"conformer": "5", "shape": "O1-C2-C3-F4 -120°; O1-C2-C5-N6 -165°; N6-C7-S8-O9 -56°; C7-S8-N11-C12 62°; S8-N11-C12-C13 161°", "energy_above_the_lowest_ev": 0.098}

O=C(CF)n1ccnc1C(=O)S(=O)(=O)Nc1nnns1

{"conformer": "1", "shape": "O1-C2-C3-F4 153°; O1-C2-N5-C6 -30°; N8-C9-C10-O11 153°; C9-C10-S12-O13 172°; C10-S12-N15-C16 79°; hydrogen bond N15-H···N8 2.21 Å", "energy_above_the_lowest_ev": 0.000}
{"conformer": "2", "shape": "O1-C2-C3-F4 155°; O1-C2-N5-C6 -35°; N8-C9-C10-O11 158°; C9-C10-S12-O13 -149°; C10-S12-N15-C16 -67°; hydrogen bond N15-H···N8 2.28 Å", "energy_above_the_lowest_ev": 0.011}
{"conformer": "3", "shape": "O1-C2-C3-F4 -17°; O1-C2-N5-C6 15°; N8-C9-C10-O11 -158°; C9-C10-S12-O13 -171°; C10-S12-N15-C16 -77°; hydrogen bond N15-H···N8 2.22 Å", "energy_above_the_lowest_ev": 0.090}
{"conformer": "4", "shape": "O1-C2-C3-F4 153°; O1-C2-N5-C6 -32°; N8-C9-C10-O11 161°; C9-C10-S12-O13 77°; C10-S12-N15-C16 -73°", "energy_above_the_lowest_ev": 0.092}
{"conformer": "5", "shape": "O1-C2-C3-F4 1°; O1-C2-N5-C6 -169°; N8-C9-C10-O11 62°; C9-C10-S12-O13 119°; C10-S12-N15-C16 -80°; hydrogen bond N15-H···O1 2.23 Å", "energy_above_the_lowest_ev": 0.172}